# Geometry (computed, isolated molecules, Å, at the energy minimum)

23
C10H9NO3
H -0.1499 4.7224 -1.1734
C -1.2526 -3.3682 -0.2312
O -0.7000 4.0112 0.6938
C 0.1150 0.7170 -0.0354
H 1.0970 2.4448 -1.0858
H 1.8048 -4.4782 0.7176
H -0.2564 5.9008 0.1579
H 2.3579 -2.0939 0.2622
C -0.4426 2.7335 0.4700
C 1.3538 -2.4694 0.1303
H -1.7028 -1.3429 -0.8176
C 0.3591 -1.6075 -0.2988
C 0.3958 2.0684 -0.3674
H -0.5162 -5.2833 0.4015
C -0.2681 -4.2508 0.2031
C -0.9454 -2.0381 -0.4892
O 0.7509 -0.3093 -0.6211
H 1.1235 4.7780 0.0752
C 0.0588 4.9024 -0.1194
H -2.2668 -3.7138 -0.3706
O -1.1578 1.9016 1.2238
C 1.0341 -3.7998 0.3805
N -0.7920 0.5751 0.8940

Structure: COc1cc(Oc2ccccc2)no1

28
C8H16N2O2
H 1.6233 -0.9941 1.2452
H 0.5678 -1.1067 -2.7904
H 1.0868 0.6731 1.4361
H 0.1328 -0.8021 3.1873
H -0.1679 0.5162 -2.8024
C -1.1174 0.3887 -0.3729
H -1.3162 1.0590 2.4232
H -0.5490 -1.8558 1.9628
C -2.1221 0.0233 0.7165
C 0.7583 -0.3357 1.1849
N 1.1774 0.1915 -1.2129
H 2.5382 -1.4507 -1.0866
O -0.4312 2.4079 0.6005
H 2.9458 -0.0311 -0.0967
H -0.0179 -1.4005 -0.4963
H -2.3011 -0.3423 2.8195
H 3.1479 0.0331 -1.8395
H -2.9923 0.6748 0.6285
C -0.2912 -0.8146 2.1833
H -1.5614 0.1930 -1.3430
C 2.5168 -0.3504 -1.0413
H -2.4624 -0.9887 0.4808
C -1.5496 0.0375 2.1266
O -1.2000 2.4655 -1.4223
H 1.5103 0.3204 -3.2626
C 0.7403 -0.0384 -2.5836
N -0.8897 1.8752 -0.3981
C 0.2241 -0.3482 -0.2464

Structure: CN(C)[C@H]1CCCC[C@H]1[N+](=O)[O-]